**Calculated reaction enthalpies from bond strengths (isolated molecules, 298.15 K, bond dissociation enthalpies in kcal/mol, from a machine-learned potential, ±0.5 kcal/mol)**

CS(=O)C[SiH2]CN + [H][H] -> CS(=O)C[SiH3] + CN: ΔH -0.5 kcal/mol
  broken: Si-C in CS(=O)C[SiH2]CN 80.4, H-H in [H][H] 104.1
  formed: Si-H in CS(=O)C[SiH3] 92.3, C-H in CN 92.7

CC(=O)Oc1cncc(C(C)=O)c1 + N -> CC(=O)Oc1cncc(N)c1 + CC=O: ΔH 11.2 kcal/mol
  broken: C-C in CC(=O)Oc1cncc(C(C)=O)c1 97.9, N-H in N 107.2
  formed: C-N in CC(=O)Oc1cncc(N)c1 104.8, C-H in CC=O 89.1